Reaction enthalpies from bond strengths (calculated, isolated molecules, 298.15 K, bond dissociation enthalpies in kJ/mol, machine-learned potential, ±2 kJ/mol)

C#CCNC(=O)C(N)OC + ammonia (N) -> C#CCNC(N)=O + COCN
Broken: C-C in C#CCNC(=O)C(N)OC 351.1, N-H in ammonia (N) 448.6
Formed: C-N in C#CCNC(N)=O 405.7, C-H in COCN 396.7
ΔH = 799.7 - 802.4 = -2.7 kJ/mol